# Conformers, calculated (gas phase, atoms numbered as in the SMILES, hydrogens last, from a machine-learned potential, ±0.1 kcal/mol)

## CC(=O)OOC[Si](C)(C)C

conformer: shape | relative energy (kcal/mol)
1: C1-C2-O4-O5 175°; C2-O4-O5-C6 89°; O4-O5-C6-Si7 -177°; O5-C6-Si7-C8 61° | 0.00
2: C1-C2-O4-O5 -179°; C2-O4-O5-C6 -87°; O4-O5-C6-Si7 179°; O5-C6-Si7-C8 -60° | 0.05
3: C1-C2-O4-O5 1°; C2-O4-O5-C6 -124°; O4-O5-C6-Si7 -180°; O5-C6-Si7-C8 180° | 1.96
4: C1-C2-O4-O5 177°; C2-O4-O5-C6 84°; O4-O5-C6-Si7 48°; O5-C6-Si7-C8 42° | 2.22
5: C1-C2-O4-O5 -177°; C2-O4-O5-C6 -115°; O4-O5-C6-Si7 76°; O5-C6-Si7-C8 -68° | 2.80

## N#C[C@H]1CC[C@H]1Cc1ccccc1

1: C5-C6-C7-C8 175°; C6-C7-C8-C9 -102° | 0.00
2: C5-C6-C7-C8 -74°; C6-C7-C8-C9 -77° | 0.92
3: C5-C6-C7-C8 36°; C6-C7-C8-C9 -85° | 2.01
4: C5-C6-C7-C8 -175°; C6-C7-C8-C9 -113° | 2.06

## C=Cc1cnc(N)cn1

1: C1-C2-C3-C4 179°; N5-C6-N7-H14 155° | 0.00
2: C1-C2-C3-C4 -14°; N5-C6-N7-H14 18° | 1.02

## CC(=O)Nc1nccc(C(F)(F)F)n1

1: C1-C2-N4-C5 0°; C2-N4-C5-N6 1°; C8-C9-C10-F11 121° | 0.00
2: C1-C2-N4-C5 1°; C2-N4-C5-N6 179°; C8-C9-C10-F11 -63° | 0.37
3: C1-C2-N4-C5 -180°; C2-N4-C5-N6 11°; C8-C9-C10-F11 -121° | 3.32
4: C1-C2-N4-C5 177°; C2-N4-C5-N6 171°; C8-C9-C10-F11 -121° | 3.52

## CC(=O)NCOc1cccc([N+](=O)[O-])c1

1: C1-C2-N4-C5 -177°; C2-N4-C5-O6 -121°; N4-C5-O6-C7 74°; C5-O6-C7-C8 5°; C10-C11-N12-O13 -1° | 0.00
2: C1-C2-N4-C5 179°; C2-N4-C5-O6 122°; N4-C5-O6-C7 -73°; C5-O6-C7-C8 176°; C10-C11-N12-O13 1° | 0.81
3: C1-C2-N4-C5 178°; C2-N4-C5-O6 -88°; N4-C5-O6-C7 -71°; C5-O6-C7-C8 175°; C10-C11-N12-O13 4° | 1.39
4: C1-C2-N4-C5 171°; C2-N4-C5-O6 -89°; N4-C5-O6-C7 178°; C5-O6-C7-C8 180°; C10-C11-N12-O13 -180° | 1.64
5: C1-C2-N4-C5 -11°; C2-N4-C5-O6 -73°; N4-C5-O6-C7 -72°; C5-O6-C7-C8 176°; C10-C11-N12-O13 -177° | 2.89

## C=CCC(=O)[C@H](O)[SiH3]

1: C1-C2-C3-C4 122°; C2-C3-C4-O5 65°; C3-C4-C6-O7 -176°; C4-C6-O7-H15 -2°; hydrogen bond O7-H···O5 2.00 Å | 0.00
2: C1-C2-C3-C4 -117°; C2-C3-C4-O5 -81°; C3-C4-C6-O7 -169°; C4-C6-O7-H15 -5°; hydrogen bond O7-H···O5 2.00 Å | 0.42
3: C1-C2-C3-C4 -121°; C2-C3-C4-O5 -65°; C3-C4-C6-O7 -171°; C4-C6-O7-H15 -4°; hydrogen bond O7-H···O5 2.01 Å | 0.45
4: C1-C2-C3-C4 -128°; C2-C3-C4-O5 -38°; C3-C4-C6-O7 -177°; C4-C6-O7-H15 0°; hydrogen bond O7-H···O5 2.00 Å | 0.48